Proton affinities, calculated (gas phase, 298.15 K, ±2 kJ/mol)

O=C(O)C(O)C(=O)OCCO:

ion formed	atom	proton affinity (kJ/mol)
O=C(O)C(O)C(=[OH+])OCCO	O	844.6
O=C(O)C(O)C(=O)OCC[OH2+]	O	839.0
O=C(OCCO)C(O)C(O)=[OH+]	O	836.6
O=C(O)C([OH2+])C(=O)OCCO	O	822.1
O=C(O)C(O)C(=O)[OH+]CCO	O	778.2

ClCOc1ccccc1:

ion formed	atom	proton affinity (kJ/mol)
ClC[OH+]c1ccccc1	O	754.6

COC(=O)CNC(=O)CO[N+](=O)[O-]:

ion formed	atom	proton affinity (kJ/mol)
COC(=O)CNC(=[OH+])CO[N+](=O)[O-]	O	877.1

CCN1CCC(C#N)CC1=O:

ion formed	atom	proton affinity (kJ/mol)
CCN1CCC(C#N)CC1=[OH+]	O	903.2
CCN1CCC(C#[NH+])CC1=O	N	792.1

O=C(O)NC(=O)Nc1ccco1:

ion formed	atom	proton affinity (kJ/mol)
O=C(O)NC(=[OH+])Nc1ccco1	O	873.7
O=C(NC(O)=[OH+])Nc1ccco1	O	856.6

N#CC(O)CC(F)F:

ion formed	atom	proton affinity (kJ/mol)
[NH+]#CC(O)CC(F)F	N	775.7
N#CC([OH2+])CC(F)F	O	718.9

CSCc1cccc(-c2ccc(N)cc2)c1:

ion formed	atom	proton affinity (kJ/mol)
CSCc1cccc(-c2ccc([NH3+])cc2)c1	N	888.5
C[SH+]Cc1cccc(-c2ccc(N)cc2)c1	S	870.6

CP(CC(C)(C)C)c1cccc(F)c1Cl:

ion formed	atom	proton affinity (kJ/mol)
C[PH+](CC(C)(C)C)c1cccc(F)c1Cl	P	963.5